## Deprotonation enthalpies (computed, isolated molecules, 298.15 K, ±0.5 kcal/mol)

### O=CN1CC(S)CC1=O

ion formed,atom,deprotonation enthalpy (kcal/mol)
O=CN1CC([S-])CC1=O,S,335.6
O=CN1CC(S)[CH-]C1=O,C,346.9

### O=CN1CC([N+](=O)[O-])CC1=O

ion formed,atom,deprotonation enthalpy (kcal/mol)
O=CN1CC([N+](=O)[O-])[CH-]C1=O,C,337.5
O=CN1C[C-]([N+](=O)[O-])CC1=O,C,337.7

### CC(=O)CC1=CC(=O)OC1=O

ion formed,atom,deprotonation enthalpy (kcal/mol)
CC(=O)[CH-]C1=CC(=O)OC1=O,C,321.2
[CH2-]C(=O)CC1=CC(=O)OC1=O,C,348.9

### CC(=O)NC1=CC(=O)OC1=O

ion formed,atom,deprotonation enthalpy (kcal/mol)
CC(=O)[N-]C1=CC(=O)OC1=O,N,328.3
[CH2-]C(=O)NC1=CC(=O)OC1=O,C,346.9

### CC(=O)OC1=CC(=O)OC1=O

ion formed,atom,deprotonation enthalpy (kcal/mol)
[CH2-]C(=O)OC1=CC(=O)OC1=O,C,341.4

### CS(=O)C1=CC(=O)OC1=O

ion formed,atom,deprotonation enthalpy (kcal/mol)
[CH2-]S(=O)C1=CC(=O)OC1=O,C,351.7